# Deprotonation enthalpies, calculated (isolated molecules, 298.15 K, from a machine-learned potential, ±2 kJ/mol)

## CSCC=C=CC(C)=O

ion formed           atom  deprotonation enthalpy (kJ/mol)
[CH2-]C(=O)C=C=CCSC  C     1514

## CSCC=C=CCCO

ion formed      atom  deprotonation enthalpy (kJ/mol)
CSCC=C=CCC[O-]  O     1531

## N#CCC=C=CCC=O

ion formed         atom  deprotonation enthalpy (kJ/mol)
N#CCC=C=C[CH-]C=O  C     1429
N#C[CH-]C=C=CCC=O  C     1459